Computed conformers (isolated molecules, atoms numbered as in the SMILES, hydrogens last, ±0.1 kcal/mol)

OB(O)c1cccc(/C=C\Cc2ccccc2)c1

| conformer | shape | relative energy (kcal/mol) |
| --- | --- | --- |
| 1 | H19-O1-B2-O3 178°; O1-B2-O3-H20 0°; O1-B2-C4-C5 173°; C7-C8-C9-C10 -142°; C9-C10-C11-C12 -95° | 0.00 |
| 2 | H19-O1-B2-O3 176°; O1-B2-O3-H20 177°; O1-B2-C4-C5 -16°; C7-C8-C9-C10 -138°; C9-C10-C11-C12 -94° | 2.77 |
| 3 | H19-O1-B2-O3 -2°; O1-B2-O3-H20 -1°; O1-B2-C4-C5 176°; C7-C8-C9-C10 -139°; C9-C10-C11-C12 -112° | 4.13 |
| 4 | H19-O1-B2-O3 1°; O1-B2-O3-H20 1°; O1-B2-C4-C5 -176°; C7-C8-C9-C10 -73°; C9-C10-C11-C12 -52° | 6.06 |

N[C@H]1C[C@H]2CC[C@H]2C[C@H](C(=O)O)O1

| conformer | shape | relative energy (kcal/mol) |
| --- | --- | --- |
| 1 | H14-N1-C2-C3 -179°; C8-C9-C10-O11 49°; C9-C10-O12-H28 3°; hydrogen bond O12-H···O13 1.85 Å | 0.00 |
| 2 | H14-N1-C2-C3 180°; C8-C9-C10-O11 54°; C9-C10-O12-H28 1°; hydrogen bond O12-H···O13 1.85 Å | 0.17 |
| 3 | H14-N1-C2-C3 -180°; C8-C9-C10-O11 -122°; C9-C10-O12-H28 179° | 1.12 |
| 4 | H14-N1-C2-C3 -173°; C8-C9-C10-O11 33°; C9-C10-O12-H28 -177° | 1.35 |
| 5 | H14-N1-C2-C3 180°; C8-C9-C10-O11 -108°; C9-C10-O12-H28 -178° | 2.83 |